# Enthalpies of isomers (computed, gas phase, 298.15 K, machine-learned potential, ±1 kJ/mol)

## C16H22N4O3S

isomer: ΔH relative to the lowest isomer listed (kJ/mol)
O=S(=O)(N[C@H]1C[C@H]2Cc3cnncc3[C@H]21)[C@@H]1CN[C@@H]2CCCO[C@@H]21: 0.0
O=S(=O)(N[C@H]1C[C@H]2Cc3cnncc3[C@@H]21)[C@H]1CN[C@H]2CCCO[C@H]12: 115.0
O=S(=O)(N[C@H]1C[C@H]2Cc3cnncc3[C@@H]21)[C@@H]1CN[C@@H]2CCCO[C@H]21: 117.0

## C12H10F3NO

N#C[C@H](Cc1ccc(C(F)(F)F)cc1)[C@@H]1CO1: 0.0
N#C[C@H](Cc1ccc(C(F)(F)F)cc1)[C@H]1CO1: 1.7

## C7H13NO3

CC/C(=N\CC(=O)OC)OC: 0.0
CC/C(=N/CC(=O)OC)OC: 15.1

## C7H11FO3

C[C@H](C[C@@H]1CO1)OC(=O)CF: 0.0
C[C@H](C[C@H]1CO1)OC(=O)CF: 0.4